Electron affinities of radicals, calculated (gas phase, 298.15 K, from a machine-learned potential, ±0.7 kcal/mol)

| radical | anion | electron affinity (kcal/mol) |
| --- | --- | --- |
| CCOC(=O)[C](NC)Oc1nnncc1OCC | CCOC(=O)[C-](NC)Oc1nnncc1OCC | 39.4 |